Computed geometry and vibrations (isolated molecules, Å, at the energy minimum)

C[C@@H](C#N)Cc1ccccc1, C10H11N

Harmonic vibrations (cm^-1): 40, 58, 84, 158, 214, 252, 264, 335, 371, 411, 466, 533, 552, 604, 629, 712, 755, 818, 848, 860, 897, 930, 940, 989, 1007, 1019, 1050, 1060, 1092, 1115, 1144, 1174, 1200, 1234, 1239, 1307, 1329, 1346, 1366, 1380, 1419, 1488, 1493, 1506, 1508, 1534, 1633, 1655, 2288, 3048, 3050, 3057, 3101, 3131, 3142, 3166, 3172, 3188, 3197, 3209
Zero-point energy: 115.5 kcal/mol
Entropy at 298.15 K (vibrations below 60 cm^-1 counted as 60): 418.9 J/(mol K)
Rotational constants (GHz): 3.023, 0.562, 0.527

22
C10H11N
C -1.15 -0.84 -2.36
H -0.91 1.21 -1.78
H 1.88 0.72 0.67
H 1.20 1.89 -0.45
C -0.59 0.19 -1.61
H 0.58 0.11 2.80
H -1.90 -0.61 -3.11
C -0.33 0.42 2.30
C 0.50 2.70 1.94
C 0.38 -0.08 -0.65
C -0.03 1.51 1.27
N 0.95 3.62 2.47
H -1.17 -2.95 -2.74
H 0.56 -3.45 -1.04
H -0.76 -0.45 1.80
C 0.95 1.04 0.18
C -0.74 -2.15 -2.16
C 0.79 -1.40 -0.45
H -1.03 0.77 3.05
C 0.23 -2.43 -1.20
H -0.97 1.80 0.79
H 1.55 -1.62 0.29

COC(=O)O[C@@H](O)[C@@H]1C[C@H](C)[C@](O)(C(F)(F)F)[C@@H](OC)S1, C11H17F3O6S

Harmonic vibrations (cm^-1): 21, 33, 51, 59, 74, 94, 119, 126, 142, 152, 163, 173, 192, 198, 206, 248, 268, 275, 282, 292, 304, 314, 341, 357, 372, 378, 400, 430, 460, 469, 481, 503, 530, 556, 580, 591, 613, 650, 708, 739, 762, 778, 812, 822, 901, 921, 933, 960, 990, 1006, 1050, 1079, 1087, 1111, 1124, 1133, 1139, 1159, 1166, 1184, 1188, 1190, 1204, 1214, 1219, 1231, 1235, 1239, 1284, 1300, 1311, 1337, 1340, 1358, 1374, 1380, 1405, 1416, 1420, 1461, 1464, 1477, 1490, 1493, 1496, 1500, 1510, 1511, 1515, 1520, 1771, 3020, 3033, 3044, 3048, 3054, 3070, 3078, 3095, 3100, 3119, 3125, 3144, 3154, 3155, 3188, 3749, 3777
Zero-point energy: 185.6 kcal/mol
Entropy at 298.15 K (vibrations below 60 cm^-1 counted as 60): 636.1 J/(mol K)
Rotational constants (GHz): 0.537, 0.176, 0.162

38
C11H17F3O6S
H 0.48 -1.98 1.68
F 3.09 -0.08 -2.66
H -0.93 -0.18 0.74
C 1.27 -1.22 -1.65
H -1.17 1.34 -3.29
C 0.90 -1.32 0.92
H -2.59 0.51 -2.60
O -0.17 1.99 2.37
H 1.28 0.67 2.65
C -1.47 2.22 2.16
H 1.54 -3.91 -1.28
C 0.54 0.13 -1.71
H 0.93 0.72 -2.54
C 0.12 -0.01 0.97
C 0.83 -2.05 -0.42
C 0.24 0.61 2.36
H -3.42 3.49 1.01
F 3.39 -2.14 -2.15
F 3.34 -0.65 -0.61
C -3.04 3.90 1.94
H 1.04 -4.01 0.42
C -1.60 0.90 -2.39
H -0.23 -2.24 -0.63
H -3.64 3.54 2.77
O -1.67 3.53 2.11
S 0.76 1.18 -0.25
O -0.81 -0.20 -1.95
O -0.42 -0.13 3.32
O 0.94 -1.93 -2.83
C 1.54 -3.39 -0.32
H -3.04 4.98 1.91
O -2.33 1.37 2.04
H 1.94 -1.13 1.20
C 2.79 -1.02 -1.76
H 0.01 -1.76 -2.98
H -1.66 1.67 -1.61
H -1.35 -0.14 3.07
H 2.57 -3.26 0.00

O=C(CO)c1nc2c(C(F)F)nc(Cl)c(OCS)c2o1, C10H7ClF2N2O4S

Harmonic vibrations (cm^-1): 26, 35, 41, 50, 55, 72, 87, 100, 136, 149, 190, 202, 205, 257, 285, 298, 307, 310, 315, 340, 356, 416, 436, 481, 522, 535, 550, 575, 654, 660, 666, 686, 713, 725, 745, 801, 810, 826, 908, 950, 992, 1012, 1024, 1072, 1076, 1105, 1137, 1149, 1173, 1254, 1267, 1279, 1294, 1308, 1321, 1351, 1369, 1385, 1396, 1424, 1465, 1485, 1489, 1517, 1592, 1645, 1656, 1766, 2706, 3029, 3062, 3103, 3130, 3181, 3753
Zero-point energy: 107.8 kcal/mol
Entropy at 298.15 K (vibrations below 60 cm^-1 counted as 60): 599.4 J/(mol K)
Rotational constants (GHz): 0.322, 0.223, 0.143

27
C10H7ClF2N2O4S
O 0.40 0.91 0.58
N -0.35 -0.90 -2.98
C 0.58 0.04 -2.96
H 2.00 2.52 -0.03
C 2.65 2.12 -0.80
H -1.00 0.68 4.96
C -0.63 0.45 2.74
C -2.01 -2.33 -1.98
Cl 1.35 0.39 -4.46
O 1.91 1.73 -1.97
C 0.29 0.41 -0.68
F -1.69 -3.36 -1.16
C -0.68 -0.59 -0.68
C 0.98 0.77 -1.84
O 0.03 1.31 3.27
H -2.61 -0.25 3.04
C -1.63 -0.39 3.50
S 3.57 0.78 -0.04
C -0.98 -1.24 -1.87
N -1.16 -0.72 0.62
F -3.22 -1.87 -1.57
H -2.09 -2.69 -3.00
H -1.36 -1.44 3.37
C -0.50 0.16 1.29
H 4.47 0.65 -1.02
O -1.64 -0.03 4.85
H 3.32 2.89 -1.16

C=CC/C=C\c1ccc(C(F)(F)F)cc1, C12H11F3

Harmonic vibrations (cm^-1): 8, 41, 55, 69, 113, 135, 172, 208, 244, 296, 319, 366, 405, 416, 448, 500, 528, 572, 584, 588, 623, 641, 685, 743, 758, 783, 829, 861, 877, 898, 941, 960, 981, 1001, 1001, 1022, 1036, 1041, 1091, 1102, 1131, 1175, 1204, 1206, 1210, 1229, 1279, 1325, 1334, 1347, 1352, 1359, 1433, 1445, 1455, 1489, 1558, 1618, 1666, 1689, 1697, 3027, 3064, 3145, 3145, 3156, 3166, 3183, 3194, 3210, 3212, 3241
Zero-point energy: 125.6 kcal/mol
Entropy at 298.15 K (vibrations below 60 cm^-1 counted as 60): 491.6 J/(mol K)
Rotational constants (GHz): 1.365, 0.267, 0.242

26
C12H11F3
C 2.03 0.39 1.80
H -3.48 -1.69 -0.51
C -1.68 -1.37 -1.63
C -0.02 0.04 -0.60
C 3.01 1.21 1.01
C -2.11 -2.25 -2.77
C -2.51 -1.21 -0.53
C 0.79 1.12 2.22
H 1.84 2.94 0.69
F -3.43 -2.23 -2.94
C -0.43 1.01 1.68
H 1.77 -0.50 1.22
C -2.08 -0.43 0.54
H -2.73 -0.30 1.40
F -1.76 -3.53 -2.56
H 3.54 2.96 -0.03
C -0.44 -0.74 -1.67
F -1.55 -1.88 -3.93
C 2.78 2.44 0.53
H 0.93 0.56 -0.65
H 0.19 -0.84 -2.54
H 2.54 0.02 2.69
H -1.24 1.56 2.16
H 3.97 0.74 0.82
H 0.91 1.79 3.06
C -0.83 0.19 0.53

C=CCC(=N)OCc1ccc(OC)cc1, C12H15NO2

Harmonic vibrations (cm^-1): 18, 32, 53, 73, 77, 91, 142, 175, 226, 241, 272, 303, 335, 372, 406, 423, 443, 487, 523, 563, 569, 602, 646, 717, 725, 774, 822, 840, 859, 870, 893, 934, 946, 950, 956, 982, 1014, 1019, 1028, 1033, 1083, 1115, 1131, 1139, 1183, 1195, 1213, 1246, 1250, 1282, 1293, 1299, 1327, 1336, 1360, 1383, 1435, 1456, 1457, 1477, 1480, 1497, 1506, 1518, 1557, 1631, 1664, 1698, 1705, 3021, 3047, 3082, 3089, 3092, 3141, 3144, 3156, 3157, 3173, 3196, 3210, 3219, 3239, 3509
Zero-point energy: 157.0 kcal/mol
Entropy at 298.15 K (vibrations below 60 cm^-1 counted as 60): 514.2 J/(mol K)
Rotational constants (GHz): 1.215, 0.251, 0.236

30
C12H15NO2
H 3.06 -2.20 -4.79
O -0.79 -0.29 2.06
O 2.71 -1.08 -3.17
C 2.19 -0.99 -1.92
H -1.11 2.76 1.43
C 0.65 -0.42 2.05
H -3.05 0.39 0.76
H -4.25 2.29 -0.14
H 2.79 1.05 -1.83
C -1.29 0.93 1.79
C -3.44 2.21 1.81
C 2.59 -2.33 -3.83
H -4.58 3.75 0.94
C 1.08 -1.84 0.04
H 3.10 -3.12 -3.27
C 2.31 0.25 -1.29
H -3.34 2.73 2.75
C 1.19 -0.61 0.67
H -3.13 0.21 2.51
N -0.54 1.94 1.63
H 0.60 -2.66 0.56
C 1.81 0.44 -0.02
H 1.08 0.46 2.53
C -4.13 2.78 0.82
H 1.88 1.41 0.45
H 1.54 -2.60 -3.97
C -2.79 0.87 1.71
H 0.83 -1.30 2.66
C 1.57 -2.05 -1.25
H 1.47 -3.02 -1.71